**Calculated proton affinities of O=C(Nc1cc(S)no1)NC1CCNC1 (gas phase, 298.15 K, machine-learned potential, ±3 kJ/mol)**

{"ion_formed": "O=C(Nc1cc(S)no1)NC1CC[NH2+]C1", "atom": "N", "proton_affinity_kj_per_mol": 987.7}
{"ion_formed": "O=C(Nc1cc(S)[nH+]o1)NC1CCNC1", "atom": "N", "proton_affinity_kj_per_mol": 941.6}
{"ion_formed": "[OH+]=C(Nc1cc(S)no1)NC1CCNC1", "atom": "O", "proton_affinity_kj_per_mol": 901.7}
{"ion_formed": "O=C(Nc1cc([SH2+])no1)NC1CCNC1", "atom": "S", "proton_affinity_kj_per_mol": 778.0}